# Vibrations of C/C=N/CCC(C)=O, C6H11NO (computed, isolated molecules, harmonic)

Vibrational wavenumbers, cm⁻¹: 43, 71, 96, 133, 183, 208, 226, 322, 365, 468, 470, 538, 609, 769, 818, 872, 917, 958, 986, 1036, 1094, 1097, 1103, 1166, 1201, 1242, 1266, 1374, 1381, 1396, 1407, 1425, 1449, 1474, 1484, 1486, 1488, 1496, 1731, 1774, 3013, 3027, 3033, 3041, 3043, 3084, 3091, 3104, 3113, 3151, 3163
Zero-point energy: 102.2 kcal/mol
Entropy at 298.15 K (vibrations below 60 cm^-1 counted as 60): 404.1 J/(mol K)
Rotational constants (GHz): 3.433, 1.165, 1.019